Calculated electron affinities of radicals (isolated molecules, 298.15 K, ±0.5 kcal/mol):

radical         anion            electron affinity (kcal/mol)
C1CCC2[N]C2NC1  C1CCC2[N-]C2NC1  26.8
C1CCC2NC2[N]C1  C1CCC2NC2[N-]C1  22.5
C=CCCC(=N)[O]   C=CCCC(=N)[O-]   67.3